Calculated positions (Å), displacements from the relaxed shape (Å), forces (kcal/mol/Å, ±0.2) and work on the way back, half of force times distance (kcal/mol), a distorted molecule. Atoms in the order of the SMILES, hydrogens last

# CP(C)[C@@H]1CC[C@@H](C(=O)O)CC1

29
positions, displacements, forces, work
C 2.112 -1.715 2.206 -0.060 -0.040 0.024 117.0 59.5 -43.8 5.2
P 2.070 -0.003 1.456 0.003 -0.035 -0.050 -29.7 3.8 28.5 0.8
C 3.437 -0.129 0.331 -0.021 -0.050 0.023 -19.6 -2.6 -63.4 0.5
C 0.575 -0.194 0.314 -0.059 -0.020 -0.038 22.1 76.6 44.3 2.3
C 0.422 1.091 -0.592 -0.081 0.048 -0.028 53.9 -37.2 6.2 3.2
C -0.789 0.974 -1.490 -0.083 0.040 -0.003 97.3 -44.1 -47.2 4.8
C -1.963 0.674 -0.747 0.030 -0.056 -0.068 -79.4 83.8 76.6 6.1
C -3.192 0.662 -1.589 -0.030 0.051 0.029 11.4 -45.7 -9.6 1.5
O -3.738 -0.382 -1.838 0.006 0.021 0.063 -19.4 -1.2 -5.3 0.2
O -3.515 1.813 -2.147 -0.025 0.009 0.014 28.0 33.7 22.4 0.0
C -1.886 -0.441 0.200 -0.012 0.053 -0.018 4.2 -83.9 40.3 2.6
C -0.642 -0.334 1.200 0.021 0.045 0.062 -20.5 -68.9 -91.2 4.6
H 3.133 -1.781 2.711 0.020 0.000 -0.011 -28.6 -0.9 -15.2 0.2
H 2.086 -2.371 1.399 -0.045 0.057 0.006 -5.1 -36.7 -25.2 1.0
H 1.430 -1.836 2.899 0.066 0.018 0.010 -81.8 -18.2 74.4 2.5
H 3.352 -1.016 -0.399 0.015 -0.097 -0.019 7.2 31.4 21.7 1.7
H 4.344 -0.129 0.849 -0.042 0.081 -0.014 33.6 -9.8 20.5 1.2
H 3.459 0.851 -0.203 -0.083 0.008 0.061 -1.4 -20.4 -2.2 0.1
H 0.819 -1.038 -0.217 0.003 0.025 0.049 -0.2 -48.4 -38.8 1.6
H 1.392 1.184 -1.165 -0.013 0.019 0.002 -27.0 -3.9 1.8 -0.1
H 0.475 1.952 0.047 0.067 0.010 -0.005 -14.5 13.7 11.1 0.4
H -0.808 1.837 -2.110 -0.016 0.010 -0.004 -13.2 14.8 -13.8 -0.2
H -0.482 0.061 -2.150 0.095 -0.020 0.010 -20.8 32.9 14.5 1.2
H -2.148 1.565 -0.018 0.005 -0.059 0.052 7.7 -16.6 -27.9 0.2
H -4.204 1.701 -2.768 0.015 0.071 0.002 -29.1 -11.5 -22.3 0.6
H -2.791 -0.637 0.835 -0.006 -0.017 0.031 10.5 19.4 -17.8 0.5
H -1.852 -1.407 -0.393 -0.070 -0.025 0.018 10.4 19.5 15.0 0.5
H -0.579 -1.219 1.823 0.015 0.054 0.065 -3.9 -5.4 -0.1 0.2
H -0.738 0.466 1.804 0.061 -0.002 -0.015 -9.2 66.5 46.1 0.7

Sum of the work: 44.2 kcal/mol. Energy above the relaxed shape: 43.5 kcal/mol